**Bond lengths and angles of NC[C@H](CCl)Cc1ccc(N)cc1, calculated (gas phase, atoms numbered as in the SMILES, hydrogens last)**

| bond | length (Å) |
| --- | --- |
| N1-C2 | 1.462 |
| C2-C3 | 1.524 |
| C3-C4 | 1.518 |
| C4-Cl5 | 1.797 |
| C3-C6 | 1.532 |
| C6-C7 | 1.504 |
| C7:C8 | 1.395 |
| C8:C9 | 1.388 |
| C9:C10 | 1.396 |
| C10-N11 | 1.399 |
| C10:C12 | 1.395 |
| C12:C13 | 1.390 |
| C13:C7 | 1.394 |

| angle | value (degrees) |
| --- | --- |
| N1-C2-C3 | 110.7 |
| C2-C3-C4 | 111.9 |
| C2-C3-C6 | 111.0 |
| C4-C3-C6 | 113.0 |
| C3-C4-Cl5 | 112.2 |
| C3-C6-C7 | 113.1 |
| C6-C7-C8 | 120.8 |
| C6-C7-C13 | 121.5 |
| C8-C7-C13 | 117.7 |
| C7-C8-C9 | 121.5 |
| C8-C9-C10 | 120.4 |
| C9-C10-N11 | 120.6 |
| C9-C10-C12 | 118.5 |
| N11-C10-C12 | 120.8 |